Tautomeric equilibria, computed (gas phase, 298.15 K, from a machine-learned potential, ±0.4 kcal/mol)

tautomer A: tautomer B | ΔH (A to B) (kcal/mol) | ΔG (A to B) (kcal/mol) | B at equilibrium (%)
- NCN=C(O)C(N)N: NCNC(=O)C(N)N | -13.7 | -13.8 | >99
- NCNC(O)=C(N)N: NCNC(=O)C(N)N | -25.7 | -25.7 | >99
- N=C(N)C(O)NCN: NCNC(=O)C(N)N | -12.2 | -12.7 | >99